Tautomers (calculated, isolated molecules, 298.15 K, ±1.4 to 3 kJ/mol)

tautomer A: tautomer B | ΔH (A to B) (kJ/mol) | ΔG (A to B) (kJ/mol)
OCCc1cccnc1O: O=c1[nH]cccc1CCO | -10.7 | -7.7
OCCc1ncccc1Oc1ccccc1: OCC=C1NC=CC=C1Oc1ccccc1 | 85.3 | 84.0
2-hydroxypyridine, Oc1ccccn1: 2-pyridone, O=c1cccc[nH]1 | 3.3 | 2.7